**Calculated electron affinities of radicals (isolated molecules, 298.15 K, ±2 kJ/mol)**

radical	anion	electron affinity (kJ/mol)
CC(C)c1ccc([S])cc1	CC(C)c1ccc([S-])cc1	222.0
CCc1ccc(C([NH])=O)cc1	CCc1ccc(C([NH-])=O)cc1	289.3